Calculated enthalpies of homolysis (isolated molecules, 298.15 K, ±2 kJ/mol)

**C=CC(CC#N)OCC=CC(F)(F)F**

bond: radicals formed; enthalpy of homolysis (kJ/mol)
C-C: C=C[CH]OCC=CC(F)(F)F + [CH2]C#N; 275.0
C-O: C=CC([O])CC#N + [CH2]C=CC(F)(F)F; 309.0
C-O: C=C[CH]CC#N + [O]CC=CC(F)(F)F; 309.6
C-H: C=CC(CC#N)O[CH]C=CC(F)(F)F + [H]; 340.3
C-H: C=C[C](CC#N)OCC=CC(F)(F)F + [H]; 359.6
C-H: C=CC([CH]C#N)OCC=CC(F)(F)F + [H]; 398.0
C-C: [CH]=C + N#CC[CH]OCC=CC(F)(F)F; 409.6
C-C: [CH2]OC(C=C)CC#N + [CH]=CC(F)(F)F; 421.8
C-H: C=[C]C(CC#N)OCC=CC(F)(F)F + [H]; 460.6
C-H: C=CC(CC#N)OC[C]=CC(F)(F)F + [H]; 462.1
C-C: [CH]=CCOC(C=C)CC#N + F[C](F)F; 464.7
C-H: [CH]=CC(CC#N)OCC=CC(F)(F)F + [H]; 466.7
C-H: C=CC(CC#N)OCC=[C]C(F)(F)F + [H]; 479.9
C-F: C=CC(CC#N)OCC=C[C](F)F + [F]; 485.5
C-C: [CH2]C(C=C)OCC=CC(F)(F)F + [C]#N; 507.1

**C=CC(CC#N)OCC=CNC(C)=O**

C-C: C=C[CH]OCC=CNC(C)=O + [CH2]C#N; 291.8
C-O: C=C[CH]CC#N + CC(=O)NC=CC[O]; 309.8
C-O: C=CC([O])CC#N + [CH2]C=CNC(C)=O; 310.6
C-H: C=CC(CC#N)O[CH]C=CNC(C)=O + [H]; 335.7
C-H: C=C[C](CC#N)OCC=CNC(C)=O + [H]; 348.6
C-N: C=CC(CC#N)OCC=C[NH] + C[C]=O; 355.6
C-C: C=CC(CC#N)OCC=CN[C]=O + [CH3]; 379.7
C-H: C=CC([CH]C#N)OCC=CNC(C)=O + [H]; 398.1
C-H: [CH2]C(=O)NC=CCOC(C=C)CC#N + [H]; 407.0
N-H: C=CC(CC#N)OCC=C[N]C(C)=O + [H]; 409.6
C-C: [CH]=C + CC(=O)NC=CCO[CH]CC#N; 410.3
C-C: [CH2]OC(C=C)CC#N + [CH]=CNC(C)=O; 430.7
C-H: C=[C]C(CC#N)OCC=CNC(C)=O + [H]; 460.6
C-H: [CH]=CC(CC#N)OCC=CNC(C)=O + [H]; 466.2
C-H: C=CC(CC#N)OCC=[C]NC(C)=O + [H]; 466.9
C-H: C=CC(CC#N)OC[C]=CNC(C)=O + [H]; 470.5
C-N: [CH]=CCOC(C=C)CC#N + CC([NH])=O; 479.1
C-C: [CH2]C(C=C)OCC=CNC(C)=O + [C]#N; 515.0

**C=CC(CC(=O)O)OCC=CBr**

C-C: C=C[CH]OCC=CBr + [CH2]C(=O)O; 293.7
C-O: C=CC([O])CC(=O)O + [CH2]C=CBr; 302.5
C-O: C=C[CH]CC(=O)O + [O]CC=CBr; 309.7
C-H: C=CC(CC(=O)O)O[CH]C=CBr + [H]; 340.9
C-Br: [CH]=CCOC(C=C)CC(=O)O + [Br]; 343.9
C-H: C=C[C](CC(=O)O)OCC=CBr + [H]; 357.9
C-C: [CH2]C(C=C)OCC=CBr + O=[C]O; 396.5
C-H: C=CC([CH]C(=O)O)OCC=CBr + [H]; 405.5
C-C: [CH]=C + O=C(O)C[CH]OCC=CBr; 410.1
C-C: [CH2]OC(C=C)CC(=O)O + [CH]=CBr; 412.5
C-H: C=CC(CC(=O)O)OC[C]=CBr + [H]; 452.6
C-H: C=CC(CC(=O)O)OCC=[C]Br + [H]; 454.0
C-H: C=[C]C(CC(=O)O)OCC=CBr + [H]; 458.6
O-H: C=CC(CC([O])=O)OCC=CBr + [H]; 458.8
C-O: C=CC(C[C]=O)OCC=CBr + [OH]; 459.4
C-H: [CH]=CC(CC(=O)O)OCC=CBr + [H]; 467.5

**C=CC(CC(=O)O)OCC=CCC(=O)O**

C-C: C=C[CH]OCC=CCC(=O)O + [CH2]C(=O)O; 295.5
C-O: C=CC([O])CC(=O)O + [CH2]C=CCC(=O)O; 306.6
C-O: C=C[CH]CC(=O)O + [O]CC=CCC(=O)O; 307.7
C-C: [CH2]C=CCOC(C=C)CC(=O)O + O=[C]O; 329.8
C-H: C=CC(CC(=O)O)O[CH]C=CCC(=O)O + [H]; 336.8
C-H: C=CC(CC(=O)O)OCC=C[CH]C(=O)O + [H]; 342.3
C-H: C=C[C](CC(=O)O)OCC=CCC(=O)O + [H]; 353.7
C-C: [CH2]C(C=C)OCC=CCC(=O)O + O=[C]O; 394.4
C-H: C=CC([CH]C(=O)O)OCC=CCC(=O)O + [H]; 404.5
C-C: [CH]=CCOC(C=C)CC(=O)O + [CH2]C(=O)O; 410.4
C-C: [CH]=C + O=C(O)C[CH]OCC=CCC(=O)O; 411.1
C-C: [CH2]OC(C=C)CC(=O)O + [CH]=CCC(=O)O; 415.2
C-H: C=CC(CC(=O)O)OC[C]=CCC(=O)O + [H]; 446.2
C-H: C=[C]C(CC(=O)O)OCC=CCC(=O)O + [H]; 450.8
C-O: C=CC(CC(=O)O)OCC=CC[C]=O + [OH]; 458.4
O-H: C=CC(CC([O])=O)OCC=CCC(=O)O + [H]; 460.9
C-O: C=CC(C[C]=O)OCC=CCC(=O)O + [OH]; 461.3
O-H: C=CC(CC(=O)O)OCC=CCC([O])=O + [H]; 461.6
C-H: C=CC(CC(=O)O)OCC=[C]CC(=O)O + [H]; 463.2
C-H: [CH]=CC(CC(=O)O)OCC=CCC(=O)O + [H]; 464.6

**C=CC(CC(=O)O)OCC=CCOC**

C-C: C=C[CH]OCC=CCOC + [CH2]C(=O)O; 288.0
C-O: [CH2]C=CCOC(C=C)CC(=O)O + C[O]; 298.1
C-O: C=C[CH]CC(=O)O + COCC=CC[O]; 303.6
C-O: C=CC([O])CC(=O)O + [CH2]C=CCOC; 305.5
C-H: C=C[C](CC(=O)O)OCC=CCOC + [H]; 338.6
C-H: C=CC(CC(=O)O)OCC=C[CH]OC + [H]; 339.7
C-H: C=CC(CC(=O)O)O[CH]C=CCOC + [H]; 340.3
C-O: C=CC(CC(=O)O)OCC=CC[O] + [CH3]; 349.5
C-C: [CH2]C(C=C)OCC=CCOC + O=[C]O; 393.9
C-C: [CH]=C + COCC=CCO[CH]CC(=O)O; 400.7
C-H: C=CC([CH]C(=O)O)OCC=CCOC + [H]; 404.5
C-H: [CH2]OCC=CCOC(C=C)CC(=O)O + [H]; 405.1
C-C: [CH]=CCOC(C=C)CC(=O)O + [CH2]OC; 410.9
C-C: [CH2]OC(C=C)CC(=O)O + [CH]=CCOC; 414.0
C-H: C=CC(CC(=O)O)OCC=[C]COC + [H]; 451.8
C-H: C=[C]C(CC(=O)O)OCC=CCOC + [H]; 455.0
C-H: C=CC(CC(=O)O)OC[C]=CCOC + [H]; 455.1
O-H: C=CC(CC([O])=O)OCC=CCOC + [H]; 458.7
C-O: C=CC(C[C]=O)OCC=CCOC + [OH]; 459.8
C-H: [CH]=CC(CC(=O)O)OCC=CCOC + [H]; 462.6

**C=CC(CC(=O)O)OCC=CSC**

C-S: C=CC(CC(=O)O)OCC=C[S] + [CH3]; 280.1
C-C: C=C[CH]OCC=CSC + [CH2]C(=O)O; 288.3
C-O: C=CC([O])CC(=O)O + [CH2]C=CSC; 290.5
C-O: C=C[CH]CC(=O)O + CSC=CC[O]; 304.6
C-H: C=CC(CC(=O)O)O[CH]C=CSC + [H]; 339.2
C-H: C=C[C](CC(=O)O)OCC=CSC + [H]; 344.5
C-S: [CH]=CCOC(C=C)CC(=O)O + C[S]; 359.0
C-C: [CH2]C(C=C)OCC=CSC + O=[C]O; 391.2
C-H: [CH2]SC=CCOC(C=C)CC(=O)O + [H]; 393.2
C-H: C=CC([CH]C(=O)O)OCC=CSC + [H]; 401.4
C-C: [CH]=C + CSC=CCO[CH]CC(=O)O; 407.7
C-C: [CH2]OC(C=C)CC(=O)O + [CH]=CSC; 413.4
C-H: C=CC(CC(=O)O)OCC=[C]SC + [H]; 431.6
O-H: C=CC(CC([O])=O)OCC=CSC + [H]; 456.7
C-O: C=CC(C[C]=O)OCC=CSC + [OH]; 457.9
C-H: C=[C]C(CC(=O)O)OCC=CSC + [H]; 458.5
C-H: C=CC(CC(=O)O)OC[C]=CSC + [H]; 460.1
C-H: [CH]=CC(CC(=O)O)OCC=CSC + [H]; 466.1